Heats of reaction, calculated (gas phase, 298.15 K, ±0.03 eV):

reaction                                                                                                               type                                                             ΔH (eV)  ΔG (eV)
O=[N+]([O-])N1CC(S)OCC1Cl + hydrogen chloride, Cl → O=[N+]([O-])N1CCOC(S)C1 + chlorine, ClCl                           reverse of the chlorination of a saturated carbon                1.300    1.268
O=[N+]([O-])N1CC(S)OC(Cl)C1 + hydrogen chloride, Cl → O=[N+]([O-])N1CCOC(S)C1 + chlorine, ClCl                         reverse of the chlorination of a saturated carbon                1.311    1.300
O=[N+]([O-])c1ccccc1C1CN([N+](=O)[O-])CCO1 + water, O → O=[N+]([O-])N1CCOC(c2ccccc2)C1 + nitric acid, O[N+](=O)[O-]    reverse of the nitration of the aromatic ring with nitric acid   1.187    1.098
O=[N+]([O-])N1CCOC(c2cccc(Cl)c2)C1 + hydrogen chloride, Cl → O=[N+]([O-])N1CCOC(c2ccccc2)C1 + chlorine, ClCl           reverse of the chlorination of the aromatic ring                 1.270    1.238
O=[N+]([O-])N1CCOC(c2ccc(Cl)cc2)C1 + hydrogen chloride, Cl → O=[N+]([O-])N1CCOC(c2ccccc2)C1 + chlorine, ClCl           reverse of the chlorination of the aromatic ring                 1.265    1.237
O=[N+]([O-])N1CC(Cl)OC(c2ccccc2)C1 + hydrogen chloride, Cl → O=[N+]([O-])N1CCOC(c2ccccc2)C1 + chlorine, ClCl           reverse of the chlorination of a saturated carbon                1.322    1.282
O=[N+]([O-])c1cccc(C2CN([N+](=O)[O-])CCO2)c1 + water, O → O=[N+]([O-])N1CCOC(c2ccccc2)C1 + nitric acid, O[N+](=O)[O-]  reverse of the nitration of the aromatic ring with nitric acid   1.299    1.225
O=[N+]([O-])N1CC(c2ccccc2)OCC1Cl + hydrogen chloride, Cl → O=[N+]([O-])N1CCOC(c2ccccc2)C1 + chlorine, ClCl             reverse of the chlorination of a saturated carbon                1.233    1.190
C1=CN(Cc2ccccc2)CCO1 + water, O → OC1CN(Cc2ccccc2)CCO1                                                                 reverse of the loss of water                                     -0.566   -0.038
O=[N+]([O-])c1cccc(CN2CCOC(O)C2)c1 + water, O → OC1CN(Cc2ccccc2)CCO1 + nitric acid, O[N+](=O)[O-]                      reverse of the nitration of the aromatic ring with nitric acid   1.314    1.239
OC1CN(Cc2ccc(Cl)cc2)CCO1 + hydrogen chloride, Cl → OC1CN(Cc2ccccc2)CCO1 + chlorine, ClCl                               reverse of the chlorination of the aromatic ring                 1.269    1.238
CN1CCOC(O)C1 + toluene, Cc1ccccc1 → OC1CN(Cc2ccccc2)CCO1 + methane, C                                                  reverse of the exchange of groups with methane                   -0.180   -0.053
OC1CN(Cc2ccccc2Cl)CCO1 + hydrogen chloride, Cl → OC1CN(Cc2ccccc2)CCO1 + chlorine, ClCl                                 reverse of the chlorination of the aromatic ring                 1.276    1.234
OC1CN(C(Cl)c2ccccc2)CCO1 + hydrogen chloride, Cl → OC1CN(Cc2ccccc2)CCO1 + chlorine, ClCl                               reverse of the chlorination of a saturated carbon                1.421    1.390
O=[N+]([O-])c1ccccc1CN1CCOC(O)C1 + water, O → OC1CN(Cc2ccccc2)CCO1 + nitric acid, O[N+](=O)[O-]                        reverse of the nitration of the aromatic ring with nitric acid   1.282    1.192
OC1CN(Cc2ccccc2)CC(Cl)O1 + hydrogen chloride, Cl → OC1CN(Cc2ccccc2)CCO1 + chlorine, ClCl                               reverse of the chlorination of a saturated carbon                1.368    1.337
OC1CN(Cl)CC(Cl)O1 + hydrogen chloride, Cl → OC1CN(Cl)CCO1 + chlorine, ClCl                                             reverse of the chlorination of a saturated carbon                1.310    1.300
OC1OCCN(Cl)C1Cl + hydrogen chloride, Cl → OC1CN(Cl)CCO1 + chlorine, ClCl                                               reverse of the chlorination of a saturated carbon                1.362    1.336
ClN1C=COCC1 + water, O → OC1CN(Cl)CCO1                                                                                 reverse of the loss of water                                     -0.571   -0.055
O=C1CN(Cl)CCO1 + hydrogen, [H][H] → OC1CN(Cl)CCO1                                                                      reverse of the loss of hydrogen from the alcohol                 -0.470   -0.063
OC1CN(c2ccccc2Cl)CCO1 + hydrogen chloride, Cl → OC1CN(c2ccccc2)CCO1 + chlorine, ClCl                                   reverse of the chlorination of the aromatic ring                 1.256    1.219
OC1OCCN(c2ccccc2)C1Cl + hydrogen chloride, Cl → OC1CN(c2ccccc2)CCO1 + chlorine, ClCl                                   reverse of the chlorination of a saturated carbon                1.472    1.449
O=[N+]([O-])c1cccc(N2CCOC(O)C2)c1 + water, O → OC1CN(c2ccccc2)CCO1 + nitric acid, O[N+](=O)[O-]                        reverse of the nitration of the aromatic ring with nitric acid   1.321    1.255
OC1CN(c2ccc(Cl)cc2)CCO1 + hydrogen chloride, Cl → OC1CN(c2ccccc2)CCO1 + chlorine, ClCl                                 reverse of the chlorination of the aromatic ring                 1.261    1.239
OC1CN(c2ccccc2)CC(Cl)O1 + hydrogen chloride, Cl → OC1CN(c2ccccc2)CCO1 + chlorine, ClCl                                 reverse of the chlorination of a saturated carbon                1.367    1.356
C1=CN(c2ccccc2)CCO1 + water, O → OC1CN(c2ccccc2)CCO1                                                                   reverse of the loss of water                                     -0.475   0.055
O=[N+]([O-])c1ccccc1N1CCOC(O)C1 + water, O → OC1CN(c2ccccc2)CCO1 + nitric acid, O[N+](=O)[O-]                          reverse of the nitration of the aromatic ring with nitric acid   1.147    1.080
O=C1CN(c2ccccc2)CCO1 + hydrogen, [H][H] → OC1CN(c2ccccc2)CCO1                                                          reverse of the loss of hydrogen from the alcohol                 -0.403   0.006
C=C1CN(C(F)(F)F)CCO1 + water, O → OCC1CN(C(F)(F)F)CCO1                                                                 reverse of the loss of water                                     -0.408   0.085
OCC1CN(C(F)(F)F)C(Cl)CO1 + hydrogen chloride, Cl → OCC1CN(C(F)(F)F)CCO1 + chlorine, ClCl                               reverse of the chlorination of a saturated carbon                1.136    1.116
CC1CN(C(F)(F)F)CCO1 + methanol, CO → OCC1CN(C(F)(F)F)CCO1 + methane, C                                                 reverse of the exchange of groups with methane                   -0.244   -0.152
OCC1(Cl)CN(C(F)(F)F)CCO1 + hydrogen chloride, Cl → OCC1CN(C(F)(F)F)CCO1 + chlorine, ClCl                               reverse of the chlorination of a saturated carbon                1.437    1.397
O=CC1CN(C(F)(F)F)CCO1 + hydrogen, [H][H] → OCC1CN(C(F)(F)F)CCO1                                                        reverse of the loss of hydrogen from the alcohol                 -0.906   -0.511
O=CC1CN(C2CC2)CCO1 + hydrogen, [H][H] → OCC1CN(C2CC2)CCO1                                                              reverse of the loss of hydrogen from the alcohol                 -0.874   -0.472
OCC1CN(C2CC2)C(Cl)CO1 + hydrogen chloride, Cl → OCC1CN(C2CC2)CCO1 + chlorine, ClCl                                     reverse of the chlorination of a saturated carbon                1.501    1.477
C=C1CN(C2CC2)CCO1 + water, O → OCC1CN(C2CC2)CCO1                                                                       reverse of the loss of water                                     -0.386   0.109
CC(C)N1CCOC(CO)C1 → OCC1CN(C2CC2)CCO1 + hydrogen, [H][H]                                                               reverse of the opening of the three-membered ring with hydrogen  1.535    1.194
CCCN1CCOC(CO)C1 → OCC1CN(C2CC2)CCO1 + hydrogen, [H][H]                                                                 reverse of the opening of the three-membered ring with hydrogen  1.494    1.172
CC1CN(C2CC2)CCO1 + methanol, CO → OCC1CN(C2CC2)CCO1 + methane, C                                                       reverse of the exchange of groups with methane                   -0.259   -0.166
OC(Cl)C1CN(C2CC2)CCO1 + hydrogen chloride, Cl → OCC1CN(C2CC2)CCO1 + chlorine, ClCl                                     reverse of the chlorination of a saturated carbon                1.427    1.393
C=C1CN(Cl)CCO1 + water, O → OCC1CN(Cl)CCO1                                                                             reverse of the loss of water                                     -0.396   0.095
OCC1OCCN(Cl)C1Cl + hydrogen chloride, Cl → OCC1CN(Cl)CCO1 + chlorine, ClCl                                             reverse of the chlorination of a saturated carbon                1.281    1.262
CC1CN(Cl)CCO1 + methanol, CO → OCC1CN(Cl)CCO1 + methane, C                                                             reverse of the exchange of groups with methane                   -0.250   -0.158
O=CC1CN(Cl)CCO1 + hydrogen, [H][H] → OCC1CN(Cl)CCO1                                                                    reverse of the loss of hydrogen from the alcohol                 -0.905   -0.505
OCC1CN(Cl)C(Cl)CO1 + hydrogen chloride, Cl → OCC1CN(Cl)CCO1 + chlorine, ClCl                                           reverse of the chlorination of a saturated carbon                1.153    1.119